**Geometry, computed (isolated molecules, Å, at the energy minimum)**

27
C8H16F2Si
C -2.92 -1.44 0.72
C -1.19 -0.68 -0.31
H 1.88 -1.80 -0.50
H -3.03 -1.16 -1.54
F -0.49 0.71 -2.05
H 2.11 -0.90 -2.01
C 2.27 -0.87 -0.93
H 2.00 2.22 -1.99
H -0.71 -1.54 -0.76
F -1.04 1.66 -0.15
Si 1.45 0.63 -0.18
H -3.11 0.32 -0.57
H -3.78 -1.17 1.32
H 0.99 1.44 2.10
H -2.92 -2.52 0.56
H 1.21 -0.31 2.10
H -0.90 -1.63 1.73
H 3.35 -0.86 -0.75
H 2.61 0.76 1.99
C -1.53 -0.94 1.17
C -0.40 0.55 -0.67
C 1.57 0.62 1.67
H 3.18 2.31 -0.68
C 2.12 2.21 -0.90
C -2.71 -0.68 -0.62
H -1.61 -0.00 1.72
H 1.60 3.07 -0.49

Structure: C[Si](C)(C)C(F)(F)C1CCC1

43
C12H23F2N5Si
H 1.33 -0.89 -0.89
H 1.06 -2.57 -0.49
H 0.80 1.38 -0.19
C 3.14 -2.22 0.76
C -1.54 0.54 -1.05
C -0.92 0.17 0.29
H 2.93 -0.19 2.29
N 2.02 -5.59 1.41
C 2.89 -3.69 0.80
H -3.73 3.14 -3.13
F -2.59 -0.33 -1.28
Si -2.25 2.31 -1.34
H 0.46 0.22 2.60
C 1.00 -1.56 -0.09
H -0.34 3.79 -0.70
H -2.68 1.85 -3.73
H -2.69 2.82 1.05
C -0.46 -1.30 0.30
C -3.29 2.74 0.14
H -0.15 3.14 -2.33
N 2.93 -5.80 0.53
C 2.24 -0.12 1.44
N 1.98 -4.26 1.60
C -0.87 3.53 -1.62
C -3.29 2.17 -2.88
H 3.88 -1.97 1.53
H 2.78 0.39 0.62
H -4.09 1.45 -2.75
H -1.11 -1.86 -0.37
C 1.05 0.74 1.84
H -3.79 3.70 -0.00
H -1.74 0.26 1.01
H -4.06 1.98 0.31
N 3.50 -4.63 0.12
N 1.91 -1.49 1.06
H -0.31 2.12 0.93
H -0.60 -1.71 1.30
H 1.46 1.63 2.32
H -1.28 4.45 -2.04
H 3.57 -1.96 -0.21
F -0.62 0.27 -2.05
C 0.16 1.17 0.68
H 1.32 -3.82 2.21

Structure: C[Si](C)(C)C(F)(F)[C@@H]1CCCN(Cc2nnn[nH]2)CC1